## Bond lengths and angles of NC(=O)CBc1ccco1 (calculated, gas phase, atoms numbered as in the SMILES, hydrogens last)

bond: length (Å)
- N1-C2: 1.363
- C2=O3: 1.214
- C2-C4: 1.522
- C4-B5: 1.574
- B5-C6: 1.521
- C6:C7: 1.373
- C7:C8: 1.419
- C8:C9: 1.361
- C9:O10: 1.346
- O10:C6: 1.388

angle: value (degrees)
- N1-C2-O3: 122.5
- N1-C2-C4: 114.5
- O3-C2-C4: 122.9
- C2-C4-B5: 108.6
- C4-B5-C6: 121.4
- B5-C6-C7: 132.2
- B5-C6-O10: 120.0
- C7-C6-O10: 107.8
- C6-C7-C8: 107.9
- C7-C8-C9: 105.5
- C8-C9-O10: 111.3
- C9-O10-C6: 107.5